Reaction energies, calculated (gas phase, 298.15 K, ±0.9 kcal/mol)

{"reaction": "CC(=O)OCNC(=O)Cc1ccc(C)cc1 + ClCl (chlorine) ⇌ CC(=O)OCNC(=O)Cc1ccc(CCl)cc1 + Cl (hydrogen chloride)", "type": "chlorination of a saturated carbon", "heat_of_reaction_kcal_per_mol": -27.0, "gibbs_energy_of_reaction_kcal_per_mol": -26.2}
{"reaction": "CC(=O)OCNC(=O)Cc1ccc(C)cc1 + O (water) ⇌ CC(=O)O (acetic acid) + Cc1ccc(CC(=O)NCO)cc1", "type": "hydrolysis of the C(=O)-O bond", "heat_of_reaction_kcal_per_mol": 2.4, "gibbs_energy_of_reaction_kcal_per_mol": 0.3}
{"reaction": "CC(=O)OCNC(=O)Cc1ccc(F)cc1 + ClCl (chlorine) ⇌ O=C(Cc1ccc(F)cc1)NCOC(=O)CCl + Cl (hydrogen chloride)", "type": "chlorination of a saturated carbon", "heat_of_reaction_kcal_per_mol": -23.5, "gibbs_energy_of_reaction_kcal_per_mol": -21.9}
{"reaction": "CC(=O)OCNC(=O)Cc1ccc(F)cc1 + O (water) ⇌ CC(=O)O (acetic acid) + O=C(Cc1ccc(F)cc1)NCO", "type": "hydrolysis of the C(=O)-O bond", "heat_of_reaction_kcal_per_mol": 2.6, "gibbs_energy_of_reaction_kcal_per_mol": 0.4}
{"reaction": "CC(=O)OCNC(=O)Cc1ccc([N+](=O)[O-])cc1 + 3 [H][H] (hydrogen) ⇌ CC(=O)OCNC(=O)Cc1ccc(N)cc1 + 2 O (water)", "type": "reduction of the nitro group with hydrogen", "heat_of_reaction_kcal_per_mol": -107.4, "gibbs_energy_of_reaction_kcal_per_mol": -105.4}
{"reaction": "CC(=O)OCNC(=O)Cc1ccc([N+](=O)[O-])cc1 + ClCl (chlorine) ⇌ CC(=O)OCNC(=O)Cc1ccc([N+](=O)[O-])c(Cl)c1 + Cl (hydrogen chloride)", "type": "chlorination of the aromatic ring", "heat_of_reaction_kcal_per_mol": -22.6, "gibbs_energy_of_reaction_kcal_per_mol": -21.8}